**Computed molecules in contact (gas phase, best geometry found, against the relaxed molecules far apart, from a machine-learned potential, ±0.1 kcal/mol)**

pair: energy gained on contact (kcal/mol)
O=C[C@@H](Cl)CO with c1cc[nH]c1 (pyrrole): 6.2